## Geometry, calculated (isolated molecules, Å, at the energy minimum)

### CCO[C@@H]1C[C@@H]2NCC[C@H](C)[C@@H]2C[C@@H]1C(C)C, C15H29NO

Rotational constants (GHz): 0.576, 0.382, 0.272

46
C15H29NO
C 0.2422 -0.1875 -1.4239
H 2.9790 0.0604 -2.2210
H -2.3689 1.4480 3.0405
C 3.7492 0.7689 1.5291
H -1.4655 -1.3846 2.3788
H -2.3183 0.5142 -0.8462
C -1.7784 0.1889 0.0527
C 1.2303 -1.2200 -1.9905
H -0.2617 -2.7946 -2.2864
H 3.2348 2.0182 -0.1593
H -0.1169 -1.1294 0.4667
H -0.3575 0.1913 -2.2638
H 1.6979 -1.7244 -1.1413
C -2.8203 -0.3874 1.0243
H 4.4614 1.4754 1.9535
C -0.0850 2.0244 -0.2659
C -1.1388 1.4388 0.6648
H -3.0036 -0.9203 3.1042
H 0.0306 -1.7830 -3.7018
H 1.9068 0.0297 -3.6286
C -3.4857 -1.6542 0.5051
H -3.5968 0.3811 1.1264
H 1.2115 -3.0001 -3.2223
H 1.5125 1.5492 -1.5895
H -4.3230 -1.9354 1.1445
H -1.1108 0.5304 3.8846
C -0.7064 -0.8036 -0.3923
H 2.2083 2.2375 1.2638
C 0.9383 1.0263 -0.8126
C -1.5816 0.6857 2.9140
O 1.8481 0.5292 0.1533
H 2.9564 -1.3425 -3.2844
H 4.2942 0.0318 0.9423
H -0.5995 2.4515 -1.1315
C 2.3332 -0.5752 -2.8242
H 3.2399 0.2542 2.3416
C -2.2219 -0.5971 2.4129
H -1.1875 -1.6820 -0.8193
H 0.4224 2.8593 0.2241
H -0.0600 1.9077 2.3229
C 2.7406 1.4892 0.6669
H -3.8658 -1.5160 -0.5083
N -0.5629 1.1065 1.9633
H -1.9402 2.1904 0.7832
H -2.7870 -2.4907 0.4914
C 0.5066 -2.2605 -2.8420

### CCO[C@@H]1C[C@@H]2NCC[C@@H](NC)[C@@H]2N[C@H](F)[C@@H]1C(C)(C)C, C16H32FN3O

Rotational constants (GHz): 0.430, 0.243, 0.189

53
C16H32FN3O
H -2.8970 3.5212 1.7183
F -2.5039 -0.1333 0.0683
H 2.4816 -2.1767 4.5644
H -1.8578 2.3756 2.5604
H -3.1797 1.7924 1.5336
N 1.3021 -1.7853 -1.3881
H 1.2299 -1.2056 3.8049
H 1.0927 -0.5049 1.7727
H 0.3980 2.1817 -1.2955
C 0.2228 1.1642 -0.9256
C 1.6642 -0.9056 -0.2751
C -1.4657 2.5682 0.4231
C 1.2371 -2.6232 1.4715
C -2.3021 2.7494 -0.8455
H -0.9424 0.2847 -5.1789
H 2.7056 -1.0998 -0.0020
H 2.8586 -3.2684 0.2258
H 0.8254 0.4272 -3.4281
H 1.4644 -3.8478 -1.7577
C 1.6857 -2.1951 3.8229
H -1.6741 0.1717 1.8267
H -1.0737 -1.9156 1.1797
C 0.8329 -1.2144 0.9764
H -1.1400 -0.9987 -3.9793
H -0.2168 1.8596 -3.3833
H 0.1622 1.4304 1.1780
H 0.4222 -1.4302 -1.7429
C -0.5486 3.7851 0.5873
H 0.3297 -3.1144 1.8635
N -0.5925 -1.1963 0.6575
H 0.9184 -2.9105 4.1458
N 2.2441 -2.5049 2.5159
C -0.5769 1.2876 0.3802
H 2.7612 -3.3724 2.5714
H 1.6928 -4.5352 0.5810
H -2.9113 3.6497 -0.7455
H -2.9563 1.8988 -1.0148
H -2.1892 0.4202 -3.9268
H 2.1302 1.1649 0.0053
H 0.0180 -3.3915 -0.8598
C -1.1775 0.0780 -4.1357
H 0.1685 3.8796 -0.2281
C 1.6068 0.5452 -0.7281
O -0.5629 0.4827 -1.8917
C 1.0863 -3.1832 -0.9797
C 1.7917 -3.4775 0.3321
H 2.1711 0.6206 -1.6598
C -1.3274 0.0265 0.7984
H 0.0088 3.7292 1.5244
C -0.1932 0.7735 -3.2271
H -1.6732 2.8730 -1.7272
C -2.4056 2.5514 1.6318
H -1.1452 4.6980 0.6051